## Computed bonds broken and formed (gas phase, 298.15 K, bond dissociation enthalpies in kJ/mol, from a machine-learned potential, ±1.9 kJ/mol)

C=C(O)CBr + ammonia, N -> C=C(N)CBr + water, O: ΔH -20.4 kJ/mol
  broken: C-O in C=C(O)CBr 448.9, N-H in ammonia, N 448.6
  formed: C-N in C=C(N)CBr 421.5, O-H in water, O 496.4

CC(O)C(=O)OCF + ammonia, N -> NCC(O)C(=O)OCF + hydrogen, [H][H]: ΔH 76.4 kJ/mol
  broken: C-H in CC(O)C(=O)OCF 431.1, N-H in ammonia, N 448.6
  formed: C-N in NCC(O)C(=O)OCF 367.9, H-H in hydrogen, [H][H] 435.4